Vibrations (computed, gas phase, harmonic):

CS[C@]1(C(F)F)C[C@H]2SCCC[C@H](N)[C@H]2CN1, C11H20F2N2S2:

Vibrational wavenumbers, cm⁻¹: 22, 58, 80, 94, 107, 142, 151, 177, 193, 219, 227, 242, 274, 294, 303, 320, 340, 352, 357, 379, 390, 425, 454, 480, 514, 566, 602, 622, 677, 685, 730, 743, 772, 785, 818, 841, 873, 898, 899, 932, 955, 968, 980, 982, 1001, 1018, 1026, 1067, 1091, 1097, 1101, 1120, 1132, 1159, 1182, 1203, 1209, 1228, 1241, 1262, 1280, 1290, 1294, 1323, 1327, 1349, 1357, 1362, 1377, 1378, 1386, 1388, 1400, 1418, 1420, 1440, 1471, 1476, 1485, 1489, 1496, 1499, 1506, 1514, 1655, 2976, 3014, 3026, 3037, 3039, 3048, 3051, 3053, 3061, 3068, 3084, 3093, 3100, 3117, 3134, 3150, 3159, 3473, 3555, 3562
Zero-point energy: 197.6 kcal/mol
Entropy at 298.15 K (vibrations below 60 cm^-1 counted as 60): 550.1 J/(mol K)
Rotational constants (GHz): 0.628, 0.266, 0.258

CS[C@]1(C(F)F)C[C@H]2SCCC[C@@H](N)[C@H]2CN1, C11H20F2N2S2:

Vibrational wavenumbers, cm⁻¹: 31, 44, 75, 82, 96, 126, 140, 161, 180, 191, 207, 239, 267, 287, 294, 310, 316, 336, 368, 396, 412, 415, 448, 476, 547, 559, 576, 605, 683, 725, 726, 744, 762, 778, 804, 862, 873, 885, 906, 948, 959, 977, 979, 982, 1005, 1015, 1050, 1069, 1090, 1103, 1116, 1121, 1146, 1171, 1180, 1198, 1201, 1227, 1231, 1256, 1271, 1293, 1294, 1302, 1319, 1350, 1354, 1364, 1367, 1374, 1378, 1390, 1402, 1406, 1417, 1436, 1468, 1474, 1482, 1485, 1491, 1492, 1500, 1528, 1661, 3003, 3024, 3027, 3033, 3036, 3044, 3049, 3054, 3060, 3074, 3088, 3091, 3096, 3112, 3120, 3141, 3160, 3473, 3481, 3563
Zero-point energy: 197.3 kcal/mol
Entropy at 298.15 K (vibrations below 60 cm^-1 counted as 60): 558.2 J/(mol K)
Rotational constants (GHz): 0.642, 0.264, 0.252